# Computed geometry (gas phase, Å, at the energy minimum)

## CC#C/C=C/OCC, C7H10O

Rotational constants (GHz): 13.758, 0.607, 0.588

18
CC#C/C=C/OCC
H -0.057 -1.608 1.794
H 0.355 -4.018 1.289
H 1.520 -3.425 2.479
H 0.189 0.546 1.076
C -0.941 2.732 -1.073
C -0.040 -0.654 -0.655
H -0.332 -0.701 -1.694
C 1.189 -3.338 1.446
C 0.775 -1.918 1.157
O 0.367 -1.856 -0.205
C -1.403 3.978 -1.676
H -2.491 4.009 -1.722
H 2.007 -3.635 0.793
C -0.558 1.697 -0.578
C -0.103 0.496 0.037
H 1.604 -1.222 1.315
H -1.064 4.833 -1.095
H -1.018 4.084 -2.689

## CS[C@H]1C[C@H](S)CCC1=O, C7H12OS2

Rotational constants (GHz): 1.672, 0.627, 0.517

22
CS[C@H]1C[C@H](S)CCC1=O
C 0.849 -0.148 0.613
C -1.285 1.198 0.313
H 0.321 1.645 1.691
H -0.856 1.796 -0.495
C -0.983 -0.918 -1.021
S -2.455 2.336 1.105
H -0.638 0.230 2.107
C -1.979 -0.023 -0.278
C 3.090 -0.423 -0.982
C 0.202 -1.282 -0.158
H -2.776 0.289 -0.951
H -0.599 -0.381 -1.892
S 1.859 0.820 -0.551
H -2.884 1.475 2.036
H 3.784 0.058 -1.667
H 3.625 -0.750 -0.094
H -1.444 -1.840 -1.367
C -0.180 0.772 1.274
O 0.649 -2.408 -0.102
H -2.447 -0.586 0.535
H 1.517 -0.581 1.357
H 2.632 -1.279 -1.471

## C[C@H](CC(F)(F)F)c1cc(O)c(NO)o1, C8H10F3NO3

Rotational constants (GHz): 0.930, 0.359, 0.327

25
C[C@H](CC(F)(F)F)c1cc(O)c(NO)o1
H -0.872 3.505 1.504
H 0.823 -0.099 -2.213
C -1.106 0.640 1.932
H -2.579 1.510 2.716
C 1.258 -1.080 -0.330
C -0.413 -0.562 1.605
C -0.744 1.570 1.011
H 1.223 -2.097 0.061
H 3.378 -1.155 -0.779
H 2.740 0.480 -0.566
H -0.463 -1.507 2.117
H -2.901 3.039 -0.023
O -2.616 2.930 0.888
C 0.864 -1.110 -1.810
C 0.311 -0.276 0.491
C 2.685 -0.545 -0.200
C -0.463 -1.760 -2.094
O 0.109 1.008 0.096
H 1.611 -1.669 -2.373
H 3.001 -0.552 0.841
F -0.552 -2.979 -1.541
N -1.172 2.878 0.770
F -0.642 -1.915 -3.413
O -1.982 0.793 2.954
F -1.498 -1.047 -1.641

## C=CC[C@H]1C[C@@H]1/C=C/c1cccs1, C12H14S

Rotational constants (GHz): 2.289, 0.207, 0.205

27
C=CC[C@H]1C[C@@H]1/C=C/c1cccs1
C -3.724 0.915 1.801
H -2.537 1.976 0.387
H -2.636 -1.764 0.073
C 0.562 -0.546 -0.441
H -0.979 0.347 1.605
C 5.023 -0.661 -0.972
C -2.836 0.947 0.595
H -4.112 -0.058 2.086
C 5.151 -0.225 -2.262
C -1.700 -1.386 0.458
C -1.618 0.075 0.773
H 0.844 -0.051 -2.451
H 1.028 -0.804 0.505
C 3.671 -0.752 -0.558
H 3.366 -1.082 0.424
H -3.390 0.588 -0.278
H -3.656 2.964 2.280
C 1.327 -0.315 -1.517
H -1.355 -0.224 -1.397
H -1.142 -2.081 1.068
H -4.670 1.904 3.404
H 6.054 -0.069 -2.827
H 5.865 -0.910 -0.344
C -0.904 -0.464 -0.443
C -4.033 1.982 2.535
C 2.781 -0.381 -1.537
S 3.625 0.074 -2.969

## C#C[C@](N)(NC)OC(=O)[C@]1(B(O)O)C[C@H]1O, C8H13BN2O5

Rotational constants (GHz): 0.898, 0.343, 0.296

29
C#C[C@](N)(NC)OC(=O)[C@]1(B(O)O)C[C@H]1O
H 0.210 3.218 -0.374
O -1.058 -3.427 2.403
H 1.583 -0.556 1.059
C 0.530 0.143 -3.465
H 2.518 3.378 -0.871
N 0.587 2.679 -1.142
H -0.450 -0.868 3.351
O -2.422 -2.893 0.608
C 2.011 2.423 -0.981
H -0.185 0.639 2.338
H 0.818 -0.410 -4.325
H -1.668 2.730 -2.076
C -0.855 -0.427 -0.042
H 1.834 -2.830 1.623
C -0.540 -1.241 1.157
H 2.392 1.937 -1.876
O 1.477 -2.247 2.298
H -2.516 -2.241 -0.099
H 2.244 1.797 -0.115
H -0.217 -3.203 2.811
H -2.223 1.254 -1.590
C 0.906 -1.138 1.668
C -0.137 -0.435 2.413
C -0.249 1.548 -1.319
O -0.104 0.681 -0.134
C 0.190 0.763 -2.491
O -1.703 -0.718 -0.862
B -1.370 -2.574 1.391
N -1.603 2.019 -1.360

## C#C[C@](N)(NC)OC(=O)[C@@]1(B(O)O)C[C@H]1O, C8H13BN2O5

Rotational constants (GHz): 0.842, 0.359, 0.309

29
C#C[C@](N)(NC)OC(=O)[C@@]1(B(O)O)C[C@H]1O
O 0.917 -1.862 2.739
H -1.526 -1.540 -0.446
O 2.743 1.242 -0.572
C -1.962 1.023 -1.064
C 0.127 -0.013 0.716
C -2.485 -1.644 -2.240
C -0.923 0.056 -1.480
H 0.001 -1.643 2.524
N -1.323 -1.327 -1.415
H -0.108 -0.405 -3.263
C 1.372 0.299 1.431
H 4.422 1.562 1.085
H 0.122 0.672 3.235
H 1.835 1.339 3.349
O 3.684 1.188 1.571
C 1.157 0.610 2.933
H -3.617 2.462 -0.492
H 1.943 1.029 -1.063
H -1.110 0.924 -3.314
C 1.666 -0.716 2.592
O -0.885 -0.454 1.228
N -0.432 0.416 -2.770
H 2.717 -0.916 2.728
O 0.232 0.217 -0.608
H -2.756 -2.680 -2.053
H -2.236 -1.550 -3.294
B 2.625 0.935 0.743
C -2.847 1.785 -0.772
H -3.353 -1.011 -2.029